Distorted molecules: computed positions (Å) and forces (kJ/mol/Å, ±0.9); atoms in the order of the SMILES, hydrogens last

**CC#CCC(=O)SC[N+](=O)[O-]**

Energy above the relaxed shape: 749.7 kJ/mol

atom x y z Fx Fy Fz
C1 -1.198 -3.482 0.104 -350.5 -1271.8 651.1
C2 -0.617 -2.602 -0.588 277.1 945.2 -571.6
C3 -0.397 -1.532 -1.157 83.3 45.5 -64.7
C4 -0.007 -0.192 -1.917 -354.7 -333.3 195.1
C5 0.696 0.648 -0.951 23.8 624.6 73.2
O6 1.220 1.784 -1.198 -100.3 -413.9 -98.0
S7 0.339 0.439 0.771 130.7 54.3 36.6
C8 1.256 1.882 1.203 -1619.4 -887.2 1282.3
N9 0.214 3.396 1.138 -313.0 -108.6 190.9
O10 0.363 4.209 2.074 95.1 -79.6 -170.7
O11 -0.888 3.219 0.603 149.6 50.9 -32.4
H12 -0.455 -4.467 -0.047 -151.9 166.0 60.4
H13 -2.250 -4.162 -0.287 258.2 267.4 109.3
H14 -1.126 -3.437 1.323 -61.8 29.5 -291.3
H15 0.750 -0.485 -2.580 27.0 -5.9 -203.9
H16 -1.137 0.136 -2.225 324.7 3.1 12.7
H17 1.300 2.129 2.261 36.6 -114.6 19.3
H18 1.786 2.329 0.792 1545.7 1028.5 -1198.4

Bond to hydrogen, length, relaxed length, force on H away from its neighbour:
C1–H12 1.243 1.088 -229.7
C1–H13 1.312 1.088 -378.1
C1–H14 1.222 1.088 -293.2
C4–H15 1.048 1.089 150.1
C4–H16 1.216 1.094 -304.0
C8–H17 1.087 1.083 -5.8
C8–H18 0.806 1.088 2197.9

**CC(C)(C)[C@@H](O)/C=C\C(=O)C#N**

Energy above the relaxed shape: 513.8 kJ/mol

atom x y z Fx Fy Fz
C1 -1.052 0.480 1.791 -322.0 -30.2 -320.9
C2 -1.135 -0.513 0.609 330.6 -30.0 -202.7
C3 -1.217 -2.062 1.050 394.9 161.2 -224.0
C4 -2.168 -0.263 -0.388 -553.2 -181.8 24.8
C5 0.215 -0.188 -0.299 -7.4 -772.0 507.4
O6 0.354 -1.230 -1.286 -120.6 42.1 -20.0
C7 0.353 1.104 -0.775 -0.1 115.8 4.5
C8 1.564 1.529 -0.956 482.5 591.3 -497.2
C9 2.971 0.770 -1.240 -425.5 507.3 404.1
O10 2.694 -0.327 -0.959 366.2 -522.8 -43.4
C11 4.205 1.704 -1.038 -336.7 -398.5 -77.3
N12 5.063 2.392 -1.308 250.0 219.1 -37.9
H13 -0.372 0.238 2.487 268.8 -40.0 207.9
H14 -1.205 1.516 1.521 117.8 38.4 -44.5
H15 -1.994 0.386 2.223 -175.1 -65.1 142.3
H16 -0.972 -2.834 0.220 -129.8 157.0 108.5
H17 -0.375 -2.212 1.721 -13.4 -6.2 54.3
H18 -2.104 -2.015 1.551 -241.8 -113.2 117.6
H19 -3.327 -0.402 0.039 267.0 43.1 -72.7
H20 -2.198 0.637 -0.900 16.6 229.7 -27.5
H21 -2.200 -0.931 -1.259 54.8 -52.4 59.5
H22 1.022 -0.586 0.568 -131.0 184.9 -200.1
H23 1.279 -1.276 -1.524 -3.5 8.3 6.3
H24 -0.487 1.749 -0.943 -14.9 30.8 18.1
H25 1.723 2.573 -1.438 -74.4 -117.0 113.2

Bond to hydrogen, length, relaxed length, force on H away from its neighbour:
C1–H13 1.003 1.092 336.3
C1–H14 1.081 1.091 31.2
C1–H15 1.041 1.090 223.5
C3–H16 1.160 1.088 -209.6
C3–H17 1.087 1.091 24.0
C3–H18 1.020 1.090 262.9
C4–H19 1.243 1.090 -278.8
C4–H20 1.036 1.092 212.7
C4–H21 1.098 1.087 -16.9
C5–H22 1.250 1.096 -282.3
O6–H23 0.956 0.964 -5.4
C7–H24 1.072 1.083 27.4
C8–H25 1.161 1.082 -162.4